**Calculated tautomeric equilibria (isolated molecules, 298.15 K, machine-learned potential, ±0.3 kcal/mol)**

{"tautomer_a": "CCC(=O)OC", "tautomer_b": "CC=C(O)OC", "delta_h_a_to_b_kcal_per_mol": 25.8, "delta_g_a_to_b_kcal_per_mol": 25.7, "b_at_equilibrium": "<1"}
{"tautomer_a": "O=C(O)C1CCO1", "tautomer_b": "OC(O)=C1CCO1", "delta_h_a_to_b_kcal_per_mol": 27.1, "delta_g_a_to_b_kcal_per_mol": 26.4, "b_at_equilibrium": "<1"}
{"tautomer_a": "C=CC(=C)CC(=O)O", "tautomer_b": "C=CC(=C)C=C(O)O", "delta_h_a_to_b_kcal_per_mol": 20.9, "delta_g_a_to_b_kcal_per_mol": 20.8, "b_at_equilibrium": "<1"}
{"tautomer_a": "CCc1cnc(C)nc1", "tautomer_b": "C=C1N=CC(CC)=CN1", "delta_h_a_to_b_kcal_per_mol": 25.1, "delta_g_a_to_b_kcal_per_mol": 25.5, "b_at_equilibrium": "<1"}